Computed vibrations (gas phase, harmonic):

Clc1ncccc1-c1ccncc1, C10H7ClN2

Frequencies (harmonic, cm-1): 50, 81, 98, 168, 232, 288, 322, 384, 400, 448, 481, 548, 582, 620, 675, 695, 757, 766, 799, 812, 844, 886, 969, 982, 1000, 1004, 1008, 1030, 1082, 1093, 1107, 1127, 1153, 1233, 1243, 1254, 1271, 1328, 1356, 1429, 1448, 1480, 1535, 1591, 1609, 1628, 1650, 3173, 3177, 3187, 3192, 3195, 3208, 3218
Zero-point energy: 92.8 kcal/mol
Entropy at 298.15 K (vibrations below 60 cm^-1 counted as 60): 418.1 J/(mol K)
Rotational constants (GHz): 1.354, 0.517, 0.404

N#C[C@@H](O)CC(=O)CCF, C6H8FNO2

Frequencies (harmonic, cm-1): 25, 64, 99, 104, 124, 180, 235, 271, 313, 391, 421, 476, 557, 576, 608, 731, 786, 813, 891, 911, 1016, 1041, 1083, 1089, 1122, 1137, 1215, 1253, 1284, 1318, 1339, 1352, 1404, 1440, 1447, 1464, 1469, 1527, 1756, 2287, 3042, 3050, 3082, 3084, 3095, 3103, 3143, 3734
Zero-point energy: 87.1 kcal/mol
Entropy at 298.15 K (vibrations below 60 cm^-1 counted as 60): 429.1 J/(mol K)
Rotational constants (GHz): 2.680, 0.612, 0.571

C(=C\C1CCC1)/Oc1ccccc1, C12H14O

Frequencies (harmonic, cm-1): 28, 43, 66, 94, 131, 216, 240, 265, 304, 403, 421, 458, 498, 520, 596, 623, 658, 704, 768, 784, 792, 835, 841, 863, 908, 914, 938, 949, 962, 981, 994, 999, 1017, 1040, 1044, 1088, 1100, 1155, 1172, 1189, 1195, 1203, 1238, 1256, 1257, 1266, 1276, 1283, 1290, 1325, 1337, 1356, 1400, 1482, 1491, 1492, 1517, 1531, 1639, 1649, 1724, 3047, 3055, 3060, 3068, 3115, 3118, 3133, 3158, 3160, 3185, 3192, 3205, 3211, 3215
Zero-point energy: 144.0 kcal/mol
Entropy at 298.15 K (vibrations below 60 cm^-1 counted as 60): 452.0 J/(mol K)
Rotational constants (GHz): 3.081, 0.275, 0.259